A distorted molecule, calculated positions (Å), displacements from the relaxed shape (Å), forces (eV/Å, ±0.009) and work on the way back, half of force times distance (eV). Atoms in the order of the SMILES, hydrogens last

C=CCC/C(=N\C)C(C)=O:

C1: at (0.960, -1.409, 3.366); moved by (0.000, 0.000, 0.000); force (0.000, -0.003, -0.001); work (0.000)
C2: at (1.455, -0.901, 2.239); moved by (0.000, 0.000, 0.000); force (-0.006, -0.008, -0.004); work (0.000)
C3: at (0.686, -0.026, 1.301); moved by (0.000, 0.000, 0.000); force (-0.044, 0.029, 0.069); work (0.000)
C4: at (0.538, -0.676, -0.083); moved by (0.000, 0.000, 0.000); force (-0.326, 0.025, -0.127); work (0.000)
C5: at (-0.207, 0.224, -1.026); moved by (0.000, 0.000, 0.000); force (-4.244, 0.291, -1.169); work (0.000)
N6: at (-1.582, 0.215, -1.308); moved by (-0.125, -0.001, -0.025); force (6.786, 1.136, 0.444); work (0.430)
C7: at (-2.298, -0.771, -0.622); moved by (0.000, 0.000, 0.000); force (-1.547, -0.903, 0.502); work (0.000)
C8: at (0.609, 1.288, -1.722); moved by (0.000, 0.000, 0.000); force (-0.489, -0.125, 0.012); work (0.000)
C9: at (-0.098, 2.219, -2.664); moved by (0.000, 0.000, 0.000); force (0.003, 0.000, -0.020); work (0.000)
O10: at (1.799, 1.367, -1.498); moved by (0.000, 0.000, 0.000); force (0.073, -0.043, 0.049); work (0.000)
H11: at (1.553, -2.043, 4.009); moved by (0.000, 0.000, 0.000); force (0.001, 0.004, -0.006); work (0.000)
H12: at (-0.054, -1.195, 3.677); moved by (0.000, 0.000, 0.000); force (0.002, -0.002, 0.003); work (0.000)
H13: at (2.475, -1.133, 1.952); moved by (0.000, 0.000, 0.000); force (0.004, 0.000, 0.000); work (0.000)
H14: at (-0.300, 0.185, 1.722); moved by (0.000, 0.000, 0.000); force (0.015, 0.001, -0.009); work (0.000)
H15: at (1.200, 0.928, 1.176); moved by (0.000, 0.000, 0.000); force (0.006, 0.002, -0.009); work (0.000)
H16: at (1.531, -0.859, -0.490); moved by (0.000, 0.000, 0.000); force (-0.014, 0.037, -0.041); work (0.000)
H17: at (0.027, -1.633, 0.011); moved by (0.000, 0.000, 0.000); force (-0.011, -0.023, 0.022); work (0.000)
H18: at (-2.090, -0.856, 0.446); moved by (0.000, 0.000, 0.000); force (0.104, 0.048, 0.009); work (0.000)
H19: at (-3.338, -0.491, -0.758); moved by (0.000, 0.000, 0.000); force (-0.297, -0.399, 0.262); work (0.000)
H20: at (-2.150, -1.752, -1.077); moved by (0.000, 0.000, 0.000); force (-0.019, -0.070, 0.002); work (0.000)
H21: at (0.621, 2.931, -3.059); moved by (0.000, 0.000, 0.000); force (-0.012, 0.000, 0.002); work (0.000)
H22: at (-0.558, 1.652, -3.472); moved by (0.000, 0.000, 0.000); force (0.005, -0.001, 0.009); work (0.000)
H23: at (-0.907, 2.732, -2.147); moved by (0.000, 0.000, 0.000); force (0.013, -0.001, 0.001); work (0.000)

Sum of the work: 0.430 eV. Energy above the relaxed shape: 0.485 eV